Conformers, calculated (gas phase, atoms numbered as in the SMILES, hydrogens last, machine-learned potential, ±0.1 kcal/mol)

**C[Si](C)(C)[C@@H](CO)[C@@H]1NCCCC[C@H]2CCS[C@@]21/C=C\C1CC1**

conformer  shape                                                                                                                                energy above the lowest (kcal/mol)
1          C1-Si2-C5-C6 179°; Si2-C5-C6-O7 82°; C5-C6-O7-H36 78°; Si2-C5-C8-N9 -67°; S17-C18-C19-C20 -43°; hydrogen bond N9-H···O7 2.20 Å       0.00
2          C1-Si2-C5-C6 -180°; Si2-C5-C6-O7 -172°; C5-C6-O7-H36 -71°; Si2-C5-C8-N9 -114°; S17-C18-C19-C20 -33°; hydrogen bond O7-H···N9 2.20 Å  1.15
3          C1-Si2-C5-C6 -46°; Si2-C5-C6-O7 73°; C5-C6-O7-H36 95°; Si2-C5-C8-N9 -51°; S17-C18-C19-C20 -155°                                      2.63
4          C1-Si2-C5-C6 165°; Si2-C5-C6-O7 -82°; C5-C6-O7-H36 63°; Si2-C5-C8-N9 -91°; S17-C18-C19-C20 -36°                                      3.35
5          C1-Si2-C5-C6 43°; Si2-C5-C6-O7 -146°; C5-C6-O7-H36 -50°; Si2-C5-C8-N9 -177°; S17-C18-C19-C20 27°; hydrogen bond O7-H···N9 1.91 Å     3.57

**CC#CCC(=O)OCc1ccccc1**

conformer  shape                                                                     energy above the lowest (kcal/mol)
1          C3-C4-C5-O6 8°; C4-C5-O7-C8 -177°; C5-O7-C8-C9 86°; O7-C8-C9-C10 85°      0.00
2          C3-C4-C5-O6 14°; C4-C5-O7-C8 -175°; C5-O7-C8-C9 83°; O7-C8-C9-C10 -102°   0.07
3          C3-C4-C5-O6 115°; C4-C5-O7-C8 176°; C5-O7-C8-C9 -83°; O7-C8-C9-C10 -78°   0.12
4          C3-C4-C5-O6 109°; C4-C5-O7-C8 -180°; C5-O7-C8-C9 85°; O7-C8-C9-C10 81°    0.25
5          C3-C4-C5-O6 -130°; C4-C5-O7-C8 177°; C5-O7-C8-C9 -82°; O7-C8-C9-C10 107°  0.29

**N[C@@H](CN1CCC(C(=O)O)CC1)Cn1ccnc1**

conformer  shape                                                                                                                                   energy above the lowest (kcal/mol)
1          H19-N1-C2-C3 49°; N1-C2-C3-N4 -59°; C2-C3-N4-C5 -76°; C6-C7-C8-O9 8°; C7-C8-O10-H29 -178°; C3 on N4 equatorial; C8 on C7 axial          0.00
2          H19-N1-C2-C3 -54°; N1-C2-C3-N4 176°; C2-C3-N4-C5 72°; C6-C7-C8-O9 178°; C7-C8-O10-H29 -179°; C3 on N4 equatorial; C8 on C7 equatorial   0.27
3          H19-N1-C2-C3 49°; N1-C2-C3-N4 -58°; C2-C3-N4-C5 159°; C6-C7-C8-O9 -10°; C7-C8-O10-H29 179°; C3 on N4 equatorial; C8 on C7 equatorial    0.52
4          H19-N1-C2-C3 60°; N1-C2-C3-N4 -174°; C2-C3-N4-C5 -157°; C6-C7-C8-O9 8°; C7-C8-O10-H29 -178°; C3 on N4 equatorial; C8 on C7 axial        1.07
5          H19-N1-C2-C3 177°; N1-C2-C3-N4 74°; C2-C3-N4-C5 156°; C6-C7-C8-O9 -113°; C7-C8-O10-H29 -179°; C3 on N4 equatorial; C8 on C7 equatorial  1.75

**[SiH3]CC[C@@H](Br)c1cccs1**

conformer  shape                                                    energy above the lowest (kcal/mol)
1          Si1-C2-C3-C4 -179°; C2-C3-C4-Br5 174°; C3-C4-C6-C7 129°  0.00
2          Si1-C2-C3-C4 179°; C2-C3-C4-Br5 64°; C3-C4-C6-C7 133°    0.50
3          Si1-C2-C3-C4 -65°; C2-C3-C4-Br5 177°; C3-C4-C6-C7 128°   0.57
4          Si1-C2-C3-C4 179°; C2-C3-C4-Br5 173°; C3-C4-C6-C7 -44°   0.69
5          Si1-C2-C3-C4 62°; C2-C3-C4-Br5 61°; C3-C4-C6-C7 136°     0.95

**c1ccc(Oc2cc(C3CC3)no2)cc1**

conformer  shape                                                   energy above the lowest (kcal/mol)
1          C3-C4-O5-C6 -99°; C4-O5-C6-C7 3°; C7-C8-C9-C10 35°      0.00
2          C3-C4-O5-C6 99°; C4-O5-C6-C7 -1°; C7-C8-C9-C10 -121°    0.41
3          C3-C4-O5-C6 -101°; C4-O5-C6-C7 2°; C7-C8-C9-C10 -158°   0.44
4          C3-C4-O5-C6 -20°; C4-O5-C6-C7 126°; C7-C8-C9-C10 35°    0.52
5          C3-C4-O5-C6 149°; C4-O5-C6-C7 134°; C7-C8-C9-C10 -167°  1.00

**CC(C)(C)c1cc(S)nnc1[C@@](C)(C#N)CO**

conformer  shape                                                                                                                                    energy above the lowest (kcal/mol)
1          C1-C2-C5-C6 -19°; C6-C7-S8-H28 180°; N10-C11-C12-C13 94°; C11-C12-C16-O17 74°; C12-C16-O17-H34 -65°; hydrogen bond O17-H···N10 1.99 Å    0.00
2          C1-C2-C5-C6 97°; C6-C7-S8-H28 0°; N10-C11-C12-C13 94°; C11-C12-C16-O17 74°; C12-C16-O17-H34 -66°; hydrogen bond O17-H···N10 2.00 Å       1.50
3          C1-C2-C5-C6 -136°; C6-C7-S8-H28 179°; N10-C11-C12-C13 89°; C11-C12-C16-O17 -176°; C12-C16-O17-H34 70°                                    1.98
4          C1-C2-C5-C6 155°; C6-C7-S8-H28 -180°; N10-C11-C12-C13 118°; C11-C12-C16-O17 -66°; C12-C16-O17-H34 70°; hydrogen bond O17-H···N10 2.05 Å  3.18